Conformers, calculated (isolated molecules, atoms numbered as in the SMILES, hydrogens last, ±0.4 kJ/mol)

C[C@H]1CCN[C@H](S(=O)(=O)[C@H]2CCN[C@H]3C[C@@H](O)N[C@]23F)C1

conformer: shape | relative energy (kJ/mol)
1: N5-C6-S7-O8 -53°; C6-S7-C10-C11 82°; C15-C16-O17-H42 61°; hydrogen bond N18-H···O8 2.22 Å | 0.0
2: N5-C6-S7-O8 -176°; C6-S7-C10-C11 -60°; C15-C16-O17-H42 58°; hydrogen bond N18-H···O8 2.26 Å | 6.5
3: N5-C6-S7-O8 176°; C6-S7-C10-C11 83°; C15-C16-O17-H42 61°; hydrogen bond N18-H···O9 2.22 Å | 8.1
4: N5-C6-S7-O8 -38°; C6-S7-C10-C11 -176°; C15-C16-O17-H42 -91°; hydrogen bond N5-H···O8 2.22 Å; hydrogen bond N18-H···N5 2.00 Å | 14.4
5: N5-C6-S7-O8 59°; C6-S7-C10-C11 89°; C15-C16-O17-H42 59° | 15.9

C[C@H]1CCN[C@H](S(=O)(=O)[C@H]2CCN[C@@H]3C[C@@H](O)N[C@@]32F)C1

1: N5-C6-S7-O8 178°; C6-S7-C10-C11 84°; C15-C16-O17-H42 73°; hydrogen bond N18-H···O9 2.25 Å | 0.0
2: N5-C6-S7-O8 176°; C6-S7-C10-C11 172°; C15-C16-O17-H42 67°; hydrogen bond N18-H···N5 2.02 Å | 7.4
3: N5-C6-S7-O8 179°; C6-S7-C10-C11 -58°; C15-C16-O17-H42 -78°; hydrogen bond N18-H···O8 2.23 Å | 9.6
4: N5-C6-S7-O8 -178°; C6-S7-C10-C11 -67°; C15-C16-O17-H42 149°; hydrogen bond N18-H···O8 2.06 Å | 14.0
5: N5-C6-S7-O8 -168°; C6-S7-C10-C11 -59°; C15-C16-O17-H42 142°; hydrogen bond N5-H···O9 2.25 Å; hydrogen bond N18-H···O8 2.06 Å | 25.2

C[C@H]1CCN[C@H](S(=O)(=O)[C@@H]2CCN[C@H]3C[C@H](O)N[C@@]32F)C1

1: N5-C6-S7-O8 -165°; C6-S7-C10-C11 65°; C15-C16-O17-H42 -72°; C1 on C2 equatorial; S7 on C6 axial; S7 on C10 axial; C15 on C14 equatorial; N18 on C19 equatorial; F20 on C19 axial; hydrogen bond O17-H···N5 1.95 Å; hydrogen bond N18-H···O9 2.26 Å | 0.0
2: N5-C6-S7-O8 170°; C6-S7-C10-C11 -100°; C15-C16-O17-H42 -85°; C1 on C2 equatorial; S7 on C6 axial; S7 on C10 axial; C15 on C14 equatorial; N18 on C19 equatorial; F20 on C19 axial; hydrogen bond O17-H···O8 2.04 Å | 2.8
3: N5-C6-S7-O8 172°; C6-S7-C10-C11 -170°; C15-C16-O17-H42 -68° | 20.2
4: N5-C6-S7-O8 169°; C6-S7-C10-C11 177°; C15-C16-O17-H42 76° | 21.6

O=C(Nc1ccccc1)N[C@H]1CC[C@H]2CCC[C@H]2S1

1: O1-C2-N3-C4 -4°; C2-N3-C4-C5 -161°; O1-C2-N10-C11 -159°; C2-N10-C11-C12 156°; N10 on C11 equatorial; C15 on C14 axial; C17 on C18 equatorial | 0.0
2: O1-C2-N3-C4 -4°; C2-N3-C4-C5 177°; O1-C2-N10-C11 150°; C2-N10-C11-C12 -47°; N10 on C11 equatorial; C15 on C14 axial; C17 on C18 equatorial | 5.7
3: O1-C2-N3-C4 1°; C2-N3-C4-C5 -6°; O1-C2-N10-C11 9°; C2-N10-C11-C12 89°; N10 on C11 equatorial; C15 on C14 axial; C17 on C18 equatorial | 5.8
4: O1-C2-N3-C4 0°; C2-N3-C4-C5 -166°; O1-C2-N10-C11 -156°; C2-N10-C11-C12 153° | 12.2

O=C(Nc1ccccc1)N[C@H]1CC[C@H]2CCC[C@@H]2S1

1: O1-C2-N3-C4 2°; C2-N3-C4-C5 -173°; O1-C2-N10-C11 -150°; C2-N10-C11-C12 156°; N10 on C11 axial; C15 on C14 equatorial; C17 on C18 equatorial | 0.0
2: O1-C2-N3-C4 175°; C2-N3-C4-C5 54°; O1-C2-N10-C11 -9°; C2-N10-C11-C12 78°; N10 on C11 axial; C15 on C14 equatorial; C17 on C18 equatorial | 3.2
3: O1-C2-N3-C4 2°; C2-N3-C4-C5 1°; O1-C2-N10-C11 -11°; C2-N10-C11-C12 79°; N10 on C11 axial; C15 on C14 equatorial; C17 on C18 equatorial | 4.5
4: O1-C2-N3-C4 -2°; C2-N3-C4-C5 6°; O1-C2-N10-C11 -11°; C2-N10-C11-C12 78°; N10 on C11 axial; C15 on C14 equatorial; C17 on C18 equatorial | 4.6

O=C(Nc1ccccc1)N[C@H]1CC[C@@H]2CCC[C@H]2S1

1: O1-C2-N3-C4 -2°; C2-N3-C4-C5 20°; O1-C2-N10-C11 -158°; C2-N10-C11-C12 152°; N10 on C11 equatorial; C15 on C14 equatorial; C17 on C18 equatorial | 0.0
2: O1-C2-N3-C4 -177°; C2-N3-C4-C5 132°; O1-C2-N10-C11 7°; C2-N10-C11-C12 86°; N10 on C11 equatorial; C15 on C14 equatorial; C17 on C18 equatorial | 4.0
3: O1-C2-N3-C4 1°; C2-N3-C4-C5 -9°; O1-C2-N10-C11 8°; C2-N10-C11-C12 85°; N10 on C11 equatorial; C15 on C14 equatorial; C17 on C18 equatorial | 5.2
4: O1-C2-N3-C4 -1°; C2-N3-C4-C5 -16°; O1-C2-N10-C11 9°; C2-N10-C11-C12 79°; N10 on C11 equatorial; C15 on C14 equatorial; C17 on C18 equatorial | 5.2
5: O1-C2-N3-C4 -3°; C2-N3-C4-C5 -8°; O1-C2-N10-C11 152°; C2-N10-C11-C12 -48°; N10 on C11 equatorial; C15 on C14 equatorial; C17 on C18 equatorial | 7.3